Geometry (calculated, isolated molecules, Å, at the energy minimum)

**C[Si](C)(C)CC(O)(O)CCO, C7H18O3Si**

Rotational constants (GHz): 1.857, 0.477, 0.467

29
C[Si](C)(C)CC(O)(O)CCO C7H18O3Si
C 1.94 -1.01 -2.90
H -1.50 3.05 1.52
H 1.83 0.44 0.47
H 2.80 -2.74 -2.55
H -2.94 -0.95 1.15
H -2.96 2.16 1.10
O 1.94 -2.35 -2.40
H -2.38 2.17 2.77
H -2.37 -0.91 2.81
H -0.38 1.70 -0.75
C -0.58 0.67 -0.45
C 0.48 0.65 2.48
H -0.19 -0.85 -2.75
H 1.11 1.52 2.29
C -2.05 -0.91 1.77
O 1.83 0.41 -0.49
H -1.46 -1.80 1.58
C -2.07 2.14 1.72
H 1.07 -0.25 2.36
H -1.46 0.34 -1.00
H 0.67 0.69 -2.84
C 0.69 -0.31 -2.40
H 2.82 -0.48 -2.54
H 0.17 0.70 3.53
Si -1.04 0.61 1.38
O 0.45 -1.44 -0.27
H 1.95 -1.02 -3.99
C 0.61 -0.18 -0.88
H 1.04 -2.05 -0.74

**CO[C@@H]1CC[C@@H](C[C@@H](Cc2cccnc2)[Si](C)(C)C)NC1, C17H30N2OSi**

Rotational constants (GHz): 0.475, 0.149, 0.129

51
CO[C@@H]1CC[C@@H](C[C@@H](Cc2cccnc2)[Si](C)(C)C)NC1 C17H30N2OSi
H 2.09 -0.83 1.38
H -5.24 -3.27 -0.48
C 3.32 1.30 2.29
Si 2.02 0.76 -1.29
C 3.56 -0.30 -1.19
N -1.91 -0.49 0.93
H 0.74 -1.90 -0.63
H -0.59 -2.02 1.34
H 3.33 -1.36 -1.28
C 1.35 -0.03 1.40
H -2.19 0.50 -0.89
C -5.60 -2.30 -0.15
C 1.19 2.33 2.24
H -4.29 -0.58 -1.54
H -6.15 -1.82 -0.96
C -2.83 -2.16 -1.29
C 0.76 0.18 -0.00
C -2.80 0.04 -0.11
C -3.69 -1.03 -0.73
H 0.54 -0.36 2.07
H 0.01 0.97 0.08
H -3.45 -2.95 -1.70
H 0.12 2.30 2.04
H -1.22 -3.46 -0.65
C 3.83 2.49 2.79
H 3.33 4.50 3.35
H 4.10 -0.15 -0.25
H -2.26 -1.76 -2.13
C 0.03 -1.08 -0.49
C -1.07 -1.59 0.45
H 1.58 3.19 -1.07
C 1.97 1.20 1.99
N 1.65 3.49 2.71
H 0.30 1.07 -3.07
H -2.49 -0.83 1.68
H 1.12 -0.48 -3.26
H -0.40 -0.88 -1.47
H 3.97 0.44 2.13
O -4.55 -1.47 0.30
H 1.93 1.00 -3.75
C 1.27 0.56 -3.00
H -6.27 -2.45 0.69
H -3.42 0.81 0.34
C 2.47 2.56 -1.07
H 4.88 2.59 3.03
C -1.89 -2.71 -0.22
H 4.25 -0.05 -2.00
H 3.11 2.89 -1.90
H -2.49 -3.21 0.55
H 3.01 2.75 -0.14
C 2.96 3.56 2.97

**CC[C@@H]1CC[C@@H](OC(=O)[C@H]2CC[C@H]3CCCC[C@H]3C2)C1, C18H30O2**

Rotational constants (GHz): 0.822, 0.132, 0.127

50
CC[C@@H]1CC[C@@H](OC(=O)[C@H]2CC[C@H]3CCCC[C@H]3C2)C1 C18H30O2
H -3.58 4.04 2.99
C 1.30 -2.05 -1.96
C 0.76 -0.04 -0.53
H 1.50 -3.87 -3.08
H 4.71 -1.42 -2.12
H -5.35 3.66 1.26
H -3.17 -0.17 3.37
H 2.72 -1.63 -3.50
H 2.58 -3.90 -0.23
C -4.51 4.32 1.07
H -4.26 4.23 0.01
C 0.90 -1.57 -0.56
C -1.56 2.17 2.49
C -1.48 0.67 2.33
H -4.38 1.75 2.88
H -1.74 2.41 3.55
H 0.50 -1.75 -2.64
H 1.71 0.49 -3.07
H 3.41 0.62 -2.64
H 0.53 -4.04 -1.62
H 1.94 1.71 -0.96
H 4.06 -3.69 -2.88
C 2.06 0.63 -0.96
H 2.74 -5.18 -1.42
H 3.78 -1.63 -0.65
C 2.59 -1.37 -2.44
H -2.50 4.68 1.76
C 1.43 -3.57 -2.03
C 3.82 -1.90 -1.71
C -2.94 0.20 2.37
H 1.65 -1.86 0.18
H -2.53 2.47 0.61
O 1.12 0.67 1.75
H -0.05 0.24 -1.21
C 0.36 0.38 0.86
H -4.49 1.24 1.21
H -0.64 2.67 2.18
C -2.79 2.55 1.67
H 4.81 -3.78 -1.30
C -3.79 1.44 2.02
H 2.83 0.40 -0.23
C 2.67 -4.09 -1.30
C 3.93 -3.42 -1.83
C 2.46 0.15 -2.35
H -4.83 5.34 1.25
H -0.04 -2.04 -0.27
O -0.98 0.34 1.01
H -0.84 0.18 3.06
H -3.08 -0.63 1.68
C -3.31 3.96 1.93

**CC[C@@H]1CC[C@H](OC(=O)[C@@H]2CC[C@@H]3CCCC[C@@H]3C2)C1, C18H30O2**

Rotational constants (GHz): 0.596, 0.199, 0.174

50
CC[C@@H]1CC[C@H](OC(=O)[C@@H]2CC[C@@H]3CCCC[C@@H]3C2)C1 C18H30O2
H -1.94 -0.35 -3.63
H 1.17 -4.10 0.55
C -0.40 3.01 0.53
H 0.69 -2.81 1.64
H 1.25 -1.46 3.23
C 2.85 -2.91 1.35
H 1.69 -0.37 0.90
H 4.01 -2.78 3.15
H -2.31 2.11 -3.41
H -0.57 4.87 -0.55
H -0.04 1.16 -0.47
C 1.40 -3.08 0.86
H -0.99 3.38 1.38
C -0.75 3.81 -0.71
C -1.98 1.52 -2.55
H -3.66 2.05 -1.37
C 1.23 -2.09 -0.29
C -0.69 1.53 0.32
H 3.43 -3.79 1.07
H 2.42 -1.50 4.54
C -2.53 -0.17 -0.22
C -2.57 2.12 -1.28
H -2.18 -0.75 0.63
H 1.54 -2.51 -1.24
H -2.75 1.68 0.80
H 3.99 -2.01 -0.27
C -2.21 3.60 -1.10
C 2.96 -2.77 2.87
H 0.65 3.15 0.79
C -2.00 -0.79 -1.52
C 3.39 -1.68 0.58
H -2.45 4.15 -2.01
C 2.31 -1.52 3.45
C -0.51 -1.07 -1.51
O 0.26 -0.81 -2.40
C 2.15 -0.94 0.08
H -2.46 -1.77 -1.62
O -0.15 -1.72 -0.39
H 2.51 -3.65 3.33
C -2.16 1.31 -0.04
H 2.78 -0.61 3.07
H -0.89 1.59 -2.54
C -2.39 0.07 -2.73
H -2.85 4.02 -0.31
H -0.45 0.95 1.22
H 2.35 -0.26 -0.75
H -3.47 0.01 -2.85
H 4.04 -1.06 1.20
H -3.62 -0.25 -0.24
H -0.10 3.50 -1.54

**CC(C)(C)c1cnc(C(=O)O)cn1, C9H12N2O2**

Rotational constants (GHz): 2.153, 0.415, 0.376

25
CC(C)(C)c1cnc(C(=O)O)cn1 C9H12N2O2
O -4.84 0.56 -0.31
H 3.47 -0.29 -0.27
C 1.47 -0.24 0.51
C -3.93 0.59 -1.09
C 2.46 -0.14 -0.65
H 2.27 -0.89 -1.41
O -4.08 0.83 -2.39
C -0.32 0.24 -1.27
H -3.19 0.80 -2.79
C 1.80 0.83 1.55
C -2.17 0.09 0.64
H -2.93 0.03 1.40
H 0.87 -1.72 1.97
H 1.73 1.83 1.12
H 1.11 0.77 2.39
C 0.04 -0.03 0.05
H 2.82 0.69 1.92
H 0.42 0.31 -2.05
C 1.58 -1.62 1.15
H 2.59 -1.77 1.53
C -2.51 0.36 -0.68
H 2.43 0.85 -1.12
N -1.58 0.44 -1.64
H 1.38 -2.41 0.42
N -0.90 -0.11 1.00

**O=C(Nc1ccccc1)N1CC[C@@H]2Nc3[nH]cnc3[C@@H]2C1, C15H17N5O**

Rotational constants (GHz): 0.724, 0.152, 0.133

38
O=C(Nc1ccccc1)N1CC[C@@H]2Nc3[nH]cnc3[C@@H]2C1 C15H17N5O
H 0.55 -2.13 5.64
H 1.82 1.93 0.88
H -2.22 -1.26 -3.16
H -1.75 -3.02 5.02
C -0.13 -0.13 1.77
C -1.97 -0.29 -3.57
H 2.92 -0.91 0.95
H 3.20 0.31 -0.30
H -2.85 1.81 -6.09
N -1.61 -1.76 3.30
H 2.04 0.25 4.22
H -0.72 -0.96 -1.54
C -2.32 1.43 -5.22
H 0.90 -1.93 1.19
C -1.32 2.18 -4.62
O 1.56 1.19 -1.74
C 2.49 -0.05 0.44
C -1.19 -2.31 4.42
C 1.07 0.64 2.41
C -0.61 -0.87 2.98
H 3.05 1.35 1.99
N 1.28 -0.50 -0.24
H 0.65 1.53 2.89
H -1.06 3.15 -5.03
C -0.64 1.72 -3.50
N -0.35 -0.07 -1.83
H 0.15 2.30 -3.05
C -0.96 0.47 -2.97
N 1.58 -0.28 3.49
C 2.16 1.05 1.44
C 0.36 -1.12 0.70
H -0.83 0.58 1.33
N 0.05 -1.86 4.81
C -2.65 0.19 -4.68
C 0.41 -0.93 3.88
C 0.87 0.28 -1.30
H -0.50 -1.57 0.21
H -3.43 -0.41 -5.13